## Bond strengths of NC(CO)C(=O)OCC1CC1 (calculated, gas phase, 298.15 K, some bonds left out, machine-learned potential, ±2 kJ/mol)

bond: radicals formed; bond dissociation enthalpy (kJ/mol)
C-N: amino radical, [NH2] + O=C([CH]CO)OCC1CC1; 347
C-C: N[CH]C(=O)OCC1CC1 + [CH2]O; 295
C-O: [CH2]C(N)C(=O)OCC1CC1 + hydroxyl radical, [OH]; 407
C-C: N[CH]CO + O=[C]OCC1CC1; 367
C-O: NC([C]=O)CO + [O]CC1CC1; 420
C-C: [CH2]OC(=O)C(N)CO + [CH]1CC1; 416
N-H: [NH]C(CO)C(=O)OCC1CC1 + hydrogen atom, [H]; 427
C-H: N[C](CO)C(=O)OCC1CC1 + hydrogen atom, [H]; 344
C-H: NC([CH]O)C(=O)OCC1CC1 + hydrogen atom, [H]; 395
O-H: NC(C[O])C(=O)OCC1CC1 + hydrogen atom, [H]; 450
C-H: NC(CO)C(=O)O[CH]C1CC1 + hydrogen atom, [H]; 405
C-H: NC(CO)C(=O)OC[C]1CC1 + hydrogen atom, [H]; 450
C-H: NC(CO)C(=O)OCC1[CH]C1 + hydrogen atom, [H]; 457